Reaction enthalpies from bond strengths (computed, gas phase, 298.15 K, bond dissociation enthalpies in kJ/mol, machine-learned potential, ±2 kJ/mol)

COCC1NC1[N+](=O)[O-] + O (water) → O=[N+]([O-])C1NC1CO + CO (methanol)
Broken: C-O in COCC1NC1[N+](=O)[O-] 346, O-H in O (water) 496
Formed: C-O in O=[N+]([O-])C1NC1CO 390, O-H in CO (methanol) 438
ΔH = 842 - 828 = 14 kJ/mol